**Tautomers (computed, isolated molecules, 298.15 K, ±1.2 to 3 kJ/mol)**

tautomer A: tautomer B | ΔH (A to B) (kJ/mol) | ΔG (A to B) (kJ/mol) | B at equilibrium (%)
[O-][N+](O)=CO[SiH3]: O=[N+]([O-])CO[SiH3] | -45.9 | -44.5 | >99
CC(C)=C1C=Cc2ccc(N(C)C)cc2N1: CC(C)c1ccc2ccc(N(C)C)cc2n1 | -64.9 | -60.0 | >99
C=C(O)OCOCOCc1cccs1: CC(=O)OCOCOCc1cccs1 | -114.3 | -115.2 | >99
CNC1CNC(NC=C(O)OC)SC1: CNC1CNC(NCC(=O)OC)SC1 | -106.2 | -104.2 | >99
CC(=O)OC=C(O)Cc1ccc(F)cc1: CC(=O)OCC(=O)Cc1ccc(F)cc1 | -37.2 | -35.2 | >99
C=C(O)OCC(=O)Cc1ccc(F)cc1: CC(=O)OCC(=O)Cc1ccc(F)cc1 | -108.4 | -110.5 | >99
C=C(O)OC=C(O)Cc1ccc(F)cc1: CC(=O)OCC(=O)Cc1ccc(F)cc1 | -145.3 | -146.6 | >99
CC(=O)OCC(O)=Cc1ccc(F)cc1: CC(=O)OCC(=O)Cc1ccc(F)cc1 | -17.6 | -19.7 | >99
N#CC(COc1ccccc1)=C(O)O: N#CC(COc1ccccc1)C(=O)O | -58.0 | -60.5 | >99